Enthalpies of isomers, calculated (isolated molecules, 298.15 K, machine-learned potential, ±1 kJ/mol)

**C6H11NO**

isomer           enthalpy above the lowest of these (kJ/mol)
COC/C=C/C=C/N    48
CN(C)/C=C\C=C/O  27
N/C=C/C=C/CCO    0

**C8H13NO3**

isomer                   enthalpy above the lowest of these (kJ/mol)
C=C(CO/C=C\N(C)C)C(=O)O  5
C=C(CO/C=C/N(C)C)C(=O)O  0

**C10H18N2O2S**

isomer                                  enthalpy above the lowest of these (kJ/mol)
CN1CC[C@@]2(C(=O)O)NCCC[C@H]2[C@@H]1S   15
CN1CC[C@@]2(C(=O)O)NCCC[C@H]2[C@H]1S    8
CN1CC[C@@]2(C(=O)O)NCCC[C@@H]2[C@@H]1S  5
CN1CC[C@@]2(C(=O)O)NCCC[C@@H]2[C@H]1S   0